Bond strengths, computed (gas phase, 298.15 K, ±3 kJ/mol)

CC(C1CCOCC1)C1CCCC1S

bond,radicals formed,bond dissociation enthalpy (kJ/mol)
C-S,CC(C1[CH]CCC1)C1CCOCC1 + sulfanyl radical ([SH]),309.6
C-C,C[CH]C1CCOCC1 + SC1[CH]CCC1,348.2
C-C,C[CH]C1CCCC1S + [CH]1CCOCC1,358.7
C-C,methyl radical ([CH3]) + SC1CCCC1[CH]C1CCOCC1,363.2
S-H,CC(C1CCOCC1)C1CCCC1[S] + hydrogen atom ([H]),365.5
C-H,CC(C1CCOCC1)C1CCC[C]1S + hydrogen atom ([H]),384.5
C-H,CC([C]1CCCC1S)C1CCOCC1 + hydrogen atom ([H]),385.5
C-H,CC([C]1CCOCC1)C1CCCC1S + hydrogen atom ([H]),402.8
C-H,CC(C1C[CH]OCC1)C1CCCC1S + hydrogen atom ([H]),403.5
C-H,CC(C1CCOCC1)C1C[CH]CC1S + hydrogen atom ([H]),404.6
C-H,C[C](C1CCOCC1)C1CCCC1S + hydrogen atom ([H]),406.5
C-H,CC(C1CCOCC1)C1[CH]CCC1S + hydrogen atom ([H]),406.7
C-H,CC(C1CCOCC1)C1CC[CH]C1S + hydrogen atom ([H]),407.9
C-H,CC(C1[CH]COCC1)C1CCCC1S + hydrogen atom ([H]),418.6
C-H,[CH2]C(C1CCOCC1)C1CCCC1S + hydrogen atom ([H]),424.4

CC(C1CCOc2nn[nH]c2CC1)C1CCc2cccnc21

bond,radicals formed,bond dissociation enthalpy (kJ/mol)
C-C,C[CH]C1CCOc2nn[nH]c2CC1 + [CH]1CCc2cccnc21,314.9
C-H,CC([C]1CCc2cccnc21)C1CCOc2nn[nH]c2CC1 + hydrogen atom ([H]),347.2
C-C,C[CH]C1CCc2cccnc21 + [CH]1CCOc2nn[nH]c2CC1,349.2
C-C,methyl radical ([CH3]) + [CH](C1CCOc2nn[nH]c2CC1)C1CCc2cccnc21,361.7
C-H,CC(C1CCOc2nn[nH]c2CC1)C1C[CH]c2cccnc21 + hydrogen atom ([H]),363.2
C-H,CC(C1C[CH]c2[nH]nnc2OCC1)C1CCc2cccnc21 + hydrogen atom ([H]),363.9
C-H,CC([C]1CCOc2nn[nH]c2CC1)C1CCc2cccnc21 + hydrogen atom ([H]),384.3
C-H,C[C](C1CCOc2nn[nH]c2CC1)C1CCc2cccnc21 + hydrogen atom ([H]),397.7
N-H,CC(C1CCOC2=C(CC1)[N]N=N2)C1CCc2cccnc21 + hydrogen atom ([H]),401.5
C-H,CC(C1C[CH]Oc2nn[nH]c2CC1)C1CCc2cccnc21 + hydrogen atom ([H]),402.4
C-H,CC(C1[CH]COc2nn[nH]c2CC1)C1CCc2cccnc21 + hydrogen atom ([H]),404.1
C-H,CC(C1CCOc2nn[nH]c2CC1)C1[CH]Cc2cccnc21 + hydrogen atom ([H]),406.7
C-H,CC(C1[CH]Cc2[nH]nnc2OCC1)C1CCc2cccnc21 + hydrogen atom ([H]),407.1
C-H,[CH2]C(C1CCOc2nn[nH]c2CC1)C1CCc2cccnc21 + hydrogen atom ([H]),424.8
C-H,CC(C1CCOc2nn[nH]c2CC1)C1CCc2cc[c]nc21 + hydrogen atom ([H]),452.0
C-H,CC(C1CCOc2nn[nH]c2CC1)C1CCc2[c]ccnc21 + hydrogen atom ([H]),467.2
C-H,CC(C1CCOc2nn[nH]c2CC1)C1CCc2c[c]cnc21 + hydrogen atom ([H]),475.5

CC(C1CCc2nccnc21)N1CCc2nnsc2C1

bond,radicals formed,bond dissociation enthalpy (kJ/mol)
C-C,C[CH]N1CCc2nnsc2C1 + [CH]1CCc2nccnc21,288.1
C-H,CC(C1CCc2nccnc21)N1[CH]c2snnc2CC1 + hydrogen atom ([H]),316.7
C-N,C[CH]C1CCc2nccnc21 + C1Cc2nnsc2C[N]1,335.6
C-C,methyl radical ([CH3]) + [CH](C1CCc2nccnc21)N1CCc2nnsc2C1,336.8
C-H,CC([C]1CCc2nccnc21)N1CCc2nnsc2C1 + hydrogen atom ([H]),357.0
C-H,CC(C1C[CH]c2nccnc21)N1CCc2nnsc2C1 + hydrogen atom ([H]),364.7
C-H,CC(C1CCc2nccnc21)N1C[CH]c2nnsc2C1 + hydrogen atom ([H]),381.6
C-H,CC(C1CCc2nccnc21)N1[CH]Cc2nnsc2C1 + hydrogen atom ([H]),385.7
C-H,C[C](C1CCc2nccnc21)N1CCc2nnsc2C1 + hydrogen atom ([H]),392.4
C-H,CC(C1[CH]Cc2nccnc21)N1CCc2nnsc2C1 + hydrogen atom ([H]),410.2
C-H,[CH2]C(C1CCc2nccnc21)N1CCc2nnsc2C1 + hydrogen atom ([H]),426.3
C-H,CC(C1CCc2n[c]cnc21)N1CCc2nnsc2C1 + hydrogen atom ([H]),451.5
C-H,CC(C1CCc2nc[c]nc21)N1CCc2nnsc2C1 + hydrogen atom ([H]),452.0

CC(C1CN1)[Si](C)(C)C

bond,radicals formed,bond dissociation enthalpy (kJ/mol)
C-C,methyl radical ([CH3]) + C[Si](C)(C)[CH]C1CN1,345.5
C-Si,C[CH]C1CN1 + C[Si](C)C,357.5
C-C,C[CH][Si](C)(C)C + [CH]1CN1,386.7
C-H,C[C](C1CN1)[Si](C)(C)C + hydrogen atom ([H]),387.0
C-Si,CC(C1CN1)[Si](C)C + methyl radical ([CH3]),388.5
N-H,CC(C1C[N]1)[Si](C)(C)C + hydrogen atom ([H]),393.5
C-H,[CH2]C(C1CN1)[Si](C)(C)C + hydrogen atom ([H]),415.2
C-H,[CH2][Si](C)(C)C(C)C1CN1 + hydrogen atom ([H]),422.8
C-H,CC([C]1CN1)[Si](C)(C)C + hydrogen atom ([H]),428.5
C-H,CC(C1[CH]N1)[Si](C)(C)C + hydrogen atom ([H]),437.3

CC(C=Cc1cccnn1)(c1ccnnc1)n1cnnn1

bond,radicals formed,bond dissociation enthalpy (kJ/mol)
C-C,methyl radical ([CH3]) + C(=Cc1cccnn1)[C](c1ccnnc1)n1cnnn1,275.1
C-N,C[C](C=Cc1cccnn1)c1ccnnc1 + C1=NN=N[N]1,315.0
C-C,C[C](C=Cc1cccnn1)n1cnnn1 + [c]1ccnnc1,329.1
C-C,C[C](c1ccnnc1)n1cnnn1 + [CH]=Cc1cccnn1,366.7
C-H,[CH2]C(C=Cc1cccnn1)(c1ccnnc1)n1cnnn1 + hydrogen atom ([H]),434.2
C-H,CC(C=[C]c1cccnn1)(c1ccnnc1)n1cnnn1 + hydrogen atom ([H]),437.7
C-H,CC(C=Cc1cccnn1)(c1[c]nncc1)n1cnnn1 + hydrogen atom ([H]),449.9
C-H,CC(C=Cc1cccnn1)(c1c[c]nnc1)n1cnnn1 + hydrogen atom ([H]),457.2
C-H,CC([C]=Cc1cccnn1)(c1ccnnc1)n1cnnn1 + hydrogen atom ([H]),459.2
C-H,CC(C=Cc1cc[c]nn1)(c1ccnnc1)n1cnnn1 + hydrogen atom ([H]),459.6
C-H,CC(C=Cc1[c]ccnn1)(c1ccnnc1)n1cnnn1 + hydrogen atom ([H]),466.7
C-H,CC(C=Cc1c[c]cnn1)(c1ccnnc1)n1cnnn1 + hydrogen atom ([H]),468.1
C-H,CC(C=Cc1cccnn1)(c1[c]cnnc1)n1cnnn1 + hydrogen atom ([H]),468.6
C-C,[CH]=CC(C)(c1ccnnc1)n1cnnn1 + [c]1cccnn1,482.2
C-H,CC(C=Cc1cccnn1)(c1ccnnc1)n1[c]nnn1 + hydrogen atom ([H]),504.6

CC(C=Cc1ccnnc1)N(N)COc1cnncn1

bond,radicals formed,bond dissociation enthalpy (kJ/mol)
C-N,C[CH]C=Cc1ccnnc1 + N[N]COc1cnncn1,202.2
C-C,methyl radical ([CH3]) + NN([CH]C=Cc1ccnnc1)COc1cnncn1,273.1
N-N,CC(C=Cc1ccnnc1)[N]COc1cnncn1 + amino radical ([NH2]),280.5
C-N,CC(C=Cc1ccnnc1)[N]N + [CH2]Oc1cnncn1,287.8
C-O,[CH2]N(N)C(C)C=Cc1ccnnc1 + [O]c1cnncn1,314.2
C-H,C[C](C=Cc1ccnnc1)N(N)COc1cnncn1 + hydrogen atom ([H]),314.6
N-H,CC(C=Cc1ccnnc1)N([NH])COc1cnncn1 + hydrogen atom ([H]),344.3
C-C,C[CH]N(N)COc1cnncn1 + [CH]=Cc1ccnnc1,399.4
C-H,CC(C=Cc1ccnnc1)N(N)[CH]Oc1cnncn1 + hydrogen atom ([H]),410.2
C-H,[CH2]C(C=Cc1ccnnc1)N(N)COc1cnncn1 + hydrogen atom ([H]),425.2
C-O,CC(C=Cc1ccnnc1)N(N)C[O] + [c]1cnncn1,437.5
C-H,CC(C=[C]c1ccnnc1)N(N)COc1cnncn1 + hydrogen atom ([H]),440.0
C-H,CC(C=Cc1[c]nncc1)N(N)COc1cnncn1 + hydrogen atom ([H]),453.5
C-H,CC(C=Cc1ccnnc1)N(N)COc1[c]nncn1 + hydrogen atom ([H]),453.7
C-H,CC(C=Cc1c[c]nnc1)N(N)COc1cnncn1 + hydrogen atom ([H]),456.5
C-H,CC([C]=Cc1ccnnc1)N(N)COc1cnncn1 + hydrogen atom ([H]),457.8
C-H,CC(C=Cc1ccnnc1)N(N)COc1cnn[c]n1 + hydrogen atom ([H]),459.0
C-H,CC(C=Cc1[c]cnnc1)N(N)COc1cnncn1 + hydrogen atom ([H]),464.0
C-C,[CH]=CC(C)N(N)COc1cnncn1 + [c]1ccnnc1,485.3

CC(C=NO)OC1CC1

bond,radicals formed,bond dissociation enthalpy (kJ/mol)
C-O,C[CH]C=NO + [O]C1CC1,248.2
N-O,CC(C=[N])OC1CC1 + hydroxyl radical ([OH]),257.4
C-C,methyl radical ([CH3]) + ON=C[CH]OC1CC1,309.6
C-H,C[C](C=NO)OC1CC1 + hydrogen atom ([H]),335.8
O-H,CC(C=N[O])OC1CC1 + hydrogen atom ([H]),351.7
C-C,C[CH]OC1CC1 + [CH]=NO,389.4
C-O,CC([O])C=NO + [CH]1CC1,402.7
C-H,[CH2]C(C=NO)OC1CC1 + hydrogen atom ([H]),431.1
C-H,CC(C=NO)O[C]1CC1 + hydrogen atom ([H]),433.2
C-H,CC([C]=NO)OC1CC1 + hydrogen atom ([H]),440.8
C-H,CC(C=NO)OC1[CH]C1 + hydrogen atom ([H]),455.6

CC(C=NO)c1cnnc(CCO)n1

bond,radicals formed,bond dissociation enthalpy (kJ/mol)
N-O,CC(C=[N])c1cnnc(CCO)n1 + hydroxyl radical ([OH]),259.6
C-C,methyl radical ([CH3]) + OCCc1nncc([CH]C=NO)n1,285.7
C-H,C[C](C=NO)c1cnnc(CCO)n1 + hydrogen atom ([H]),331.4
C-C,[CH2]c1nncc(C(C)C=NO)n1 + [CH2]O,335.5
C-C,C[CH]C=NO + OCCc1n[c]cnn1,343.3
C-C,C[CH]c1cnnc(CCO)n1 + [CH]=NO,346.0
O-H,CC(C=N[O])c1cnnc(CCO)n1 + hydrogen atom ([H]),354.2
C-H,CC(C=NO)c1cnnc([CH]CO)n1 + hydrogen atom ([H]),382.4
C-H,CC(C=NO)c1cnnc(C[CH]O)n1 + hydrogen atom ([H]),396.1
C-O,[CH2]Cc1nncc(C(C)C=NO)n1 + hydroxyl radical ([OH]),408.2
C-H,[CH2]C(C=NO)c1cnnc(CCO)n1 + hydrogen atom ([H]),430.2
C-H,CC([C]=NO)c1cnnc(CCO)n1 + hydrogen atom ([H]),443.8
C-C,CC(C=NO)c1cnn[c]n1 + [CH2]CO,444.7
O-H,CC(C=NO)c1cnnc(CC[O])n1 + hydrogen atom ([H]),451.9
C-H,CC(C=NO)c1[c]nnc(CCO)n1 + hydrogen atom ([H]),458.0